Computed interaction energies (isolated molecules, molecules kept rigid in the shapes that they have in contact, zero with the same shapes far apart, machine-learned potential, ±0.4 kJ/mol):

CN(C)CS and N#Cc1ccccc1, S···C:

distance (Å): energy (kJ/mol)
- 3.57: -17
- 3.77: -24
- 3.97: -25
- 4.17: -24
- 4.37: -22
- 4.67: -18
- 4.97: -14
- 5.47: -9
- 5.97: -6
- 6.97: -3
- 7.97: -1
- 9.97: -1

C[S@@](=O)[C@@H](O)S and ClC(Cl)Cl, S···Cl:

- 3.26: -13
- 3.46: -28
- 3.66: -32
- 3.86: -30
- 4.06: -26
- 4.36: -20
- 4.66: -15
- 5.16: -9
- 5.66: -6
- 6.66: -2
- 7.66: -1
- 9.66: 0

C#C/C=N/C and O, N···H:

- 1.57: -9
- 1.77: -24
- 1.97: -28
- 2.17: -26
- 2.37: -23
- 2.67: -17
- 2.97: -13
- 3.47: -8
- 3.97: -5
- 4.97: -2
- 5.97: -1
- 7.97: 0

N/C=C/C=C/S and CCl, N···Cl:

- 3.06: -10
- 3.26: -17
- 3.46: -19
- 3.66: -18
- 3.86: -16
- 4.16: -13
- 4.46: -10
- 4.96: -6
- 5.46: -4
- 6.46: -2
- 7.46: -1
- 9.46: 0

CO[C@@H](O)C[SiH3] and COC=O, H···O:

- 1.61: -8
- 1.81: -22
- 2.01: -25
- 2.21: -23
- 2.41: -20
- 2.71: -15
- 3.01: -11
- 3.51: -6
- 4.01: -3
- 5.01: -1
- 6.01: 0
- 8.01: 0

CSC(C)=C=O and Clc1ccccc1, S···C:

- 3.08: -8
- 3.28: -19
- 3.48: -22
- 3.68: -20
- 3.88: -18
- 4.18: -13
- 4.48: -10
- 4.98: -6
- 5.48: -3
- 6.48: -2
- 7.48: -1
- 9.48: 0